# Enthalpies of isomers (computed, gas phase, 298.15 K, machine-learned potential, ±1.4 kJ/mol)

## C10H11F3N4O3S

isomer: relative enthalpy (kJ/mol)
O=C(CN[C@H]1S[C@H](O)N[C@@H]1OC(F)(F)F)c1cccnn1: 19.8
O=C(CN[C@H]1S[C@H](O)N[C@H]1OC(F)(F)F)c1cccnn1: 18.9
O=C(CN[C@H]1S[C@@H](O)N[C@H]1OC(F)(F)F)c1cccnn1: 8.5
O=C(CN[C@H]1S[C@@H](O)N[C@@H]1OC(F)(F)F)c1cccnn1: 0.0

## C5H9NO2

CN(C)[C@H]1O[C@@H]1C=O: 206.0
CC(=N)OC[C@H]1CO1: 164.2
NCC(=C=O)CCO: 121.7
CCCC(O)(O)C#N: 41.7
NC[C@H]1COC(=O)C1: 0.0

## C6H10O4

COCOC(=O)C[C@H]1CO1: 284.1
CC(=O)OCO/C=C/CO: 216.9
COC(=O)/C=C/[C@H](O)OC: 214.2
COCC(=O)COC(C)=O: 183.9
CO[C@H]1C[C@H](CO)OC1=O: 176.3
CO[C@H](C=O)CCC(=O)O: 158.7
COCC(=O)CCC(=O)O: 138.2
CC(=O)CCC(O)(O)C=O: 137.8
CC1(CC(=O)O)OCCO1: 124.0
CC(=O)OCC(=O)CCO: 123.5
CCOC(=O)CC(=O)OC: 95.9
CC(C)(CC(=O)O)C(=O)O: 0.0

## C11H12OS

C=C/C=C\[C@H](OC=C)c1cccs1: 7.0
C=C/C=C/[C@H](OC=C)c1cccs1: 0.0